Computed reaction enthalpies from bond strengths (gas phase, 298.15 K, bond dissociation enthalpies in kJ/mol, from a machine-learned potential, ±2 kJ/mol):

CC(C)(C)CN=CCS + methane, C → ethane, CC + CC(C)CN=CCS; broken C-C in CC(C)(C)CN=CCS 371.8, C-H in methane, C 438.0; formed C-C in ethane, CC 376.5, C-H in CC(C)CN=CCS 409.3; ΔH 809.8 - 785.8 = 24.0 kJ/mol